## Reaction energies, computed (gas phase, 298.15 K, ±0.6 to 1.3 kcal/mol)

reaction,type,reaction enthalpy (kcal/mol),ΔG (kcal/mol)
CCOCC1CCCN1CC + chlorine (ClCl) = CCN1CCCC1COCCCl + hydrogen chloride (Cl),chlorination of a saturated carbon,-28.2,-27.1
CCOCC1CCCN1CC + methane (C) = CCN1CCCC1C + CCOC,exchange of groups with methane,4.1,1.6
CCOCC1CCCN1CC + methane (C) = ethane (CC) + CCN1CCCC1COC,exchange of groups with methane,5.0,4.3
CCOCC1CCCN1CC + chlorine (ClCl) = CCOCC1CCCN1C(C)Cl + hydrogen chloride (Cl),chlorination of a saturated carbon,-38.9,-38.2
CCOCC1CCNC1 + methane (C) = CC1CCNC1 + CCOC,exchange of groups with methane,6.9,4.4
CCOCC1CCNC1 + chlorine (ClCl) = CCOCC1CCNC1Cl + hydrogen chloride (Cl),chlorination of a saturated carbon,-36.8,-36.4
CCOCC1CCNC1 + chlorine (ClCl) = CCOC(Cl)C1CCNC1 + hydrogen chloride (Cl),chlorination of a saturated carbon,-34.8,-34.2
CCOCC1CN(CC)CC1(C(C)=O)C(O)O + hydrogen cyanide (C#N) = CCOCC1CN(CC)CC1(C(O)O)C(C)(O)C#N,addition of hydrogen cyanide to the carbonyl group,-6.3,5.6
CCOCC1CN(CC)CC1(C(C)=O)C(O)O + water (O) = CCOCC1CN(CC)CC1(C(O)O)C(C)(O)O,hydration of the carbonyl group,0.5,13.1
CCOCC1CN(CC)CC1(C(C)=O)C(O)O = CCOCC1CN(CC)CC1(C(C)=O)C(=O)O + hydrogen ([H][H]),loss of hydrogen from the alcohol,6.5,-2.3
CCOCC1CN(CC)CC1(C(C)=O)C(O)O + methylamine (CN) = CCOCC1CN(CC)CC1(C(C)=NC)C(O)O + water (O),imine formation with methylamine,2.4,3.4
CCOCC1CN(CC)CC1(C(C)=O)C(O)O + hydrogen ([H][H]) = CCOCC1CN(CC)CC1(C(C)O)C(O)O,hydrogenation of the C=O bond,-12.2,-2.7
CCOCC1CN(CC)CC1(C(C)=O)C(O)O + hydroxylamine (NO) = CCOCC1CN(CC)CC1(C(C)=NO)C(O)O + water (O),oxime formation,-7.1,-5.5
CCOCC1CN(CC)CC1(C(C)=O)C(O)O + methane (C) = CCOCC1CN(CC)CC1(C)C(C)=O + OCO,exchange of groups with methane,11.8,9.1
CCOCC1CN(CC)CC1(C(C)=O)C(O)O + chlorine (ClCl) = CCN1CC(COC(C)Cl)C(C(C)=O)(C(O)O)C1 + hydrogen chloride (Cl),chlorination of a saturated carbon,-33.0,-32.4
CCOCCC1CCC1 + methane (C) = ethane (CC) + COCCC1CCC1,exchange of groups with methane,5.8,5.0
CCOCCC1CCC1 + chlorine (ClCl) = CCOCC(Cl)C1CCC1 + hydrogen chloride (Cl),chlorination of a saturated carbon,-31.2,-30.7
CCOCCC1CCC1 + hydrogen ([H][H]) = CCCCCCOCC,opening of the four-membered ring with hydrogen,-32.9,-25.5
CCOCCC1CCC1 + hydrogen ([H][H]) = CCOCCC(C)CC,opening of the four-membered ring with hydrogen,-34.5,-27.2
CCOCCC1CCC1 + chlorine (ClCl) = CCOCCC1(Cl)CCC1 + hydrogen chloride (Cl),chlorination of a saturated carbon,-33.5,-32.4
CCOCCCc1n[nH]c(Cl)c1OCOc1nnco1 + nitric acid (O[N+](=O)[O-]) = CCOCCCc1n[nH]c(Cl)c1OCOc1nnc([N+](=O)[O-])o1 + water (O),nitration of the aromatic ring with nitric acid,-17.0,-15.5
CCOCCCc1n[nH]c(Cl)c1OCOc1nnco1 + chlorine (ClCl) = CC(Cl)OCCCc1n[nH]c(Cl)c1OCOc1nnco1 + hydrogen chloride (Cl),chlorination of a saturated carbon,-34.0,-33.4
CCOCCCc1n[nH]c(Cl)c1OCOc1nnco1 + methane (C) = diethyl ether (CCOCC) + CCc1n[nH]c(Cl)c1OCOc1nnco1,exchange of groups with methane,5.6,1.2
CCOCCCc1n[nH]c(Cl)c1OCOc1nnco1 + methane (C) = ethane (CC) + COCCCc1n[nH]c(Cl)c1OCOc1nnco1,exchange of groups with methane,7.2,5.7
CCOCCCc1n[nH]c(Cl)c1OCOc1nnco1 + chlorine (ClCl) = CCOCCCc1n[nH]c(Cl)c1OCOc1nnc(Cl)o1 + hydrogen chloride (Cl),chlorination of the aromatic ring,-23.3,-23.3
CCOCCCc1n[nH]c(Cl)c1OCOc1nnco1 + chlorine (ClCl) = ClCCOCCCc1n[nH]c(Cl)c1OCOc1nnco1 + hydrogen chloride (Cl),chlorination of a saturated carbon,-25.6,-25.2
CCOCN(C)c1ccncn1 + nitric acid (O[N+](=O)[O-]) = CCOCN(C)c1ccnc([N+](=O)[O-])n1 + water (O),nitration of the aromatic ring with nitric acid,-27.3,-25.8
CCOCN(C)c1ccncn1 + methane (C) = ethane (CC) + COCN(C)c1ccncn1,exchange of groups with methane,5.9,4.9
CCOCN(C)c1ccncn1 + nitric acid (O[N+](=O)[O-]) = CCOCN(C)c1ncncc1[N+](=O)[O-] + water (O),nitration of the aromatic ring with nitric acid,-21.9,-19.6
CCOCN(C)c1ccncn1 + chlorine (ClCl) = CCOCN(C)c1ccnc(Cl)n1 + hydrogen chloride (Cl),chlorination of the aromatic ring,-30.7,-29.6
CCOCN(C)c1ccncn1 + chlorine (ClCl) = CC(Cl)OCN(C)c1ccncn1 + hydrogen chloride (Cl),chlorination of a saturated carbon,-34.1,-33.0
CCOCN(C)c1ccncn1 + chlorine (ClCl) = CCOCN(CCl)c1ccncn1 + hydrogen chloride (Cl),chlorination of a saturated carbon,-30.7,-30.0
CCOCN(C)c1ccncn1 + chlorine (ClCl) = CCOCN(C)c1ncncc1Cl + hydrogen chloride (Cl),chlorination of the aromatic ring,-22.4,-21.0
CCOCNc1ccc2c(NC(=O)c3ccccn3)[nH]cc2c1 + chlorine (ClCl) = CCOCNc1ccc2c(NC(=O)c3ccccn3)[nH]cc2c1Cl + hydrogen chloride (Cl),chlorination of the aromatic ring,-31.1,-30.2
CCOCNc1ccc2c(NC(=O)c3ccccn3)[nH]cc2c1 + chlorine (ClCl) = CC(Cl)OCNc1ccc2c(NC(=O)c3ccccn3)[nH]cc2c1 + hydrogen chloride (Cl),chlorination of a saturated carbon,-37.0,-35.7
CCOCNc1ccc2c(NC(=O)c3ccccn3)[nH]cc2c1 + nitric acid (O[N+](=O)[O-]) = CCOCNc1ccc2c(NC(=O)c3cccc([N+](=O)[O-])n3)[nH]cc2c1 + water (O),nitration of the aromatic ring with nitric acid,-29.1,-27.1
CCOCNc1ccc2c(NC(=O)c3ccccn3)[nH]cc2c1 + chlorine (ClCl) = CCOC(Cl)Nc1ccc2c(NC(=O)c3ccccn3)[nH]cc2c1 + hydrogen chloride (Cl),chlorination of a saturated carbon,-35.7,-34.8
CCOCNc1ccc2c(NC(=O)c3ccccn3)[nH]cc2c1 + methane (C) = ethane (CC) + COCNc1ccc2c(NC(=O)c3ccccn3)[nH]cc2c1,exchange of groups with methane,4.7,3.8
CCOCNc1ccc2c(NC(=O)c3ccccn3)[nH]cc2c1 + nitric acid (O[N+](=O)[O-]) = CCOCNc1ccc2c(NC(=O)c3cc([N+](=O)[O-])ccn3)[nH]cc2c1 + water (O),nitration of the aromatic ring with nitric acid,-26.4,-24.4
CCOCNc1ccc2c(NC(=O)c3ccccn3)[nH]cc2c1 + chlorine (ClCl) = CCOCNc1ccc2c(NC(=O)c3ccccn3)[nH]c(Cl)c2c1 + hydrogen chloride (Cl),chlorination of the aromatic ring,-27.2,-26.5
CCOCNc1ccc2c(NC(=O)c3ccccn3)[nH]cc2c1 + water (O) = CCOCNc1ccc2c(N)[nH]cc2c1 + 2-carboxypyridine (O=C(O)c1ccccn1),hydrolysis of the C(=O)-N bond,10.7,8.2